Enthalpies of isomers of C8H7BrN2 (computed, isolated molecules, 298.15 K, machine-learned potential, ±0.9 kJ/mol)

isomer,relative enthalpy (kJ/mol)
C#C[C@H]1c2cn[nH]c2C[C@@H]1Br,0.0
C#C[C@H]1c2cn[nH]c2C[C@H]1Br,3.7